Conformers, calculated (isolated molecules, atoms numbered as in the SMILES, hydrogens last, machine-learned potential, ±0.4 kJ/mol):

O[C@H]1CCC=C[C@@H]1c1ccncc1

{"conformer": "1", "shape": "H14-O1-C2-C3 178°; C6-C7-C8-C9 -43°", "energy_above_the_lowest_kj_per_mol": 0.00}
{"conformer": "2", "shape": "H14-O1-C2-C3 -70°; C6-C7-C8-C9 -26°", "energy_above_the_lowest_kj_per_mol": 4.59}
{"conformer": "3", "shape": "H14-O1-C2-C3 65°; C6-C7-C8-C9 -42°", "energy_above_the_lowest_kj_per_mol": 4.86}
{"conformer": "4", "shape": "H14-O1-C2-C3 -54°; C6-C7-C8-C9 -47°", "energy_above_the_lowest_kj_per_mol": 8.05}

OC[C@H]1C=CCC[C@H]1C1CCC1

{"conformer": "1", "shape": "H13-O1-C2-C3 52°; O1-C2-C3-C4 -63°; C7-C8-C9-C10 -172°", "energy_above_the_lowest_kj_per_mol": 0.00}
{"conformer": "2", "shape": "H13-O1-C2-C3 72°; O1-C2-C3-C4 174°; C7-C8-C9-C10 -155°", "energy_above_the_lowest_kj_per_mol": 5.10}
{"conformer": "3", "shape": "H13-O1-C2-C3 -175°; O1-C2-C3-C4 67°; C7-C8-C9-C10 -54°", "energy_above_the_lowest_kj_per_mol": 6.79}
{"conformer": "4", "shape": "H13-O1-C2-C3 -177°; O1-C2-C3-C4 157°; C7-C8-C9-C10 -169°", "energy_above_the_lowest_kj_per_mol": 7.01}
{"conformer": "5", "shape": "H13-O1-C2-C3 48°; O1-C2-C3-C4 -52°; C7-C8-C9-C10 -155°", "energy_above_the_lowest_kj_per_mol": 10.28}

OC[C@H]1C=CCC[C@@H]1CF

{"conformer": "1", "shape": "H11-O1-C2-C3 52°; O1-C2-C3-C4 -64°; C7-C8-C9-F10 -62°", "energy_above_the_lowest_kj_per_mol": 0.00}
{"conformer": "2", "shape": "H11-O1-C2-C3 74°; O1-C2-C3-C4 158°; C7-C8-C9-F10 161°", "energy_above_the_lowest_kj_per_mol": 2.06}
{"conformer": "3", "shape": "H11-O1-C2-C3 -81°; O1-C2-C3-C4 -72°; C7-C8-C9-F10 165°", "energy_above_the_lowest_kj_per_mol": 4.32}
{"conformer": "4", "shape": "H11-O1-C2-C3 -176°; O1-C2-C3-C4 168°; C7-C8-C9-F10 59°", "energy_above_the_lowest_kj_per_mol": 5.68}
{"conformer": "5", "shape": "H11-O1-C2-C3 173°; O1-C2-C3-C4 -69°; C7-C8-C9-F10 -65°", "energy_above_the_lowest_kj_per_mol": 5.71}

OC[C@H]1CCC=C[C@H]1CO

{"conformer": "1", "shape": "H11-O1-C2-C3 174°; O1-C2-C3-C4 156°; C7-C8-C9-O10 -179°; C8-C9-O10-H24 -77°; hydrogen bond O10-H···O1 1.99 Å", "energy_above_the_lowest_kj_per_mol": 0.00}
{"conformer": "2", "shape": "H11-O1-C2-C3 80°; O1-C2-C3-C4 180°; C7-C8-C9-O10 -156°; C8-C9-O10-H24 87°; hydrogen bond O1-H···O10 1.99 Å", "energy_above_the_lowest_kj_per_mol": 1.70}
{"conformer": "3", "shape": "H11-O1-C2-C3 167°; O1-C2-C3-C4 -53°; C7-C8-C9-O10 -163°; C8-C9-O10-H24 -76°; hydrogen bond O10-H···O1 1.88 Å", "energy_above_the_lowest_kj_per_mol": 1.87}
{"conformer": "4", "shape": "H11-O1-C2-C3 -36°; O1-C2-C3-C4 -47°; C7-C8-C9-O10 69°; C8-C9-O10-H24 -51°; hydrogen bond O1-H···O10 1.94 Å", "energy_above_the_lowest_kj_per_mol": 3.15}
{"conformer": "5", "shape": "H11-O1-C2-C3 -179°; O1-C2-C3-C4 179°; C7-C8-C9-O10 64°; C8-C9-O10-H24 -55°", "energy_above_the_lowest_kj_per_mol": 5.00}

OC[C@H]1CCC=C[C@@H]1CO

{"conformer": "1", "shape": "H11-O1-C2-C3 -175°; O1-C2-C3-C4 158°; C7-C8-C9-O10 161°; C8-C9-O10-H24 67°; hydrogen bond O10-H···O1 1.83 Å", "energy_above_the_lowest_kj_per_mol": 0.00}
{"conformer": "2", "shape": "H11-O1-C2-C3 -180°; O1-C2-C3-C4 160°; C7-C8-C9-O10 -75°; C8-C9-O10-H24 -78°; hydrogen bond O10-H···O1 2.10 Å", "energy_above_the_lowest_kj_per_mol": 4.01}
{"conformer": "3", "shape": "H11-O1-C2-C3 66°; O1-C2-C3-C4 63°; C7-C8-C9-O10 -63°; C8-C9-O10-H24 51°", "energy_above_the_lowest_kj_per_mol": 4.84}
{"conformer": "4", "shape": "H11-O1-C2-C3 175°; O1-C2-C3-C4 62°; C7-C8-C9-O10 -63°; C8-C9-O10-H24 49°", "energy_above_the_lowest_kj_per_mol": 6.14}
{"conformer": "5", "shape": "H11-O1-C2-C3 -64°; O1-C2-C3-C4 172°; C7-C8-C9-O10 -63°; C8-C9-O10-H24 55°", "energy_above_the_lowest_kj_per_mol": 6.31}

OC[C@H]1C=CCC[C@H]1S

{"conformer": "1", "shape": "H10-O1-C2-C3 81°; O1-C2-C3-C4 -176°; C7-C8-S9-H21 76°", "energy_above_the_lowest_kj_per_mol": 0.00}
{"conformer": "2", "shape": "H10-O1-C2-C3 -63°; O1-C2-C3-C4 -47°; C7-C8-S9-H21 67°", "energy_above_the_lowest_kj_per_mol": 3.70}
{"conformer": "3", "shape": "H10-O1-C2-C3 67°; O1-C2-C3-C4 155°; C7-C8-S9-H21 -173°", "energy_above_the_lowest_kj_per_mol": 4.94}
{"conformer": "4", "shape": "H10-O1-C2-C3 -177°; O1-C2-C3-C4 -179°; C7-C8-S9-H21 -161°", "energy_above_the_lowest_kj_per_mol": 6.49}
{"conformer": "5", "shape": "H10-O1-C2-C3 -69°; O1-C2-C3-C4 176°; C7-C8-S9-H21 68°", "energy_above_the_lowest_kj_per_mol": 8.85}